Computed bond lengths and angles (gas phase, atoms numbered as in the SMILES, hydrogens last)

COCCOCOCOc1ccccc1

bond,length (Å)
C1-O2,1.415
O2-C3,1.408
C3-C4,1.509
C4-O5,1.422
O5-C6,1.392
C6-O7,1.411
O7-C8,1.401
C8-O9,1.404
O9-C10,1.372
C10:C11,1.391
C11:C12,1.394
C12:C13,1.388
C13:C14,1.393
C14:C15,1.386
C15:C10,1.393

angle,value (degrees)
C1-O2-C3,114.0
O2-C3-C4,114.0
C3-C4-O5,109.5
C4-O5-C6,113.0
O5-C6-O7,112.7
C6-O7-C8,112.9
O7-C8-O9,113.1
C8-O9-C10,117.5
O9-C10-C11,124.2
O9-C10-C15,115.4
C11-C10-C15,120.5
C10-C11-C12,119.0
C11-C12-C13,121.0
C12-C13-C14,119.3

F[C@H]1C=CC2=CC=C[C@@H]21

bond,length (Å)
F1-C2,1.388
C2-C3,1.509
C3=C4,1.346
C4-C5,1.453
C5=C6,1.350
C6-C7,1.468
C7=C8,1.353
C8-C9,1.495
C9-C2,1.535
C9-C5,1.505

angle,value (degrees)
F1-C2-C3,111.8
F1-C2-C9,112.3
C3-C2-C9,102.9
C2-C3-C4,111.1
C3-C4-C5,108.5
C4-C5-C6,139.1
C4-C5-C9,108.0
C6-C5-C9,109.9
C5-C6-C7,107.7
C6-C7-C8,110.4
C7-C8-C9,108.3
C8-C9-C2,127.2
C8-C9-C5,103.3
C2-C9-C5,101.4

CN(C)C/N=C\c1ccncc1

bond,length (Å)
C1-N2,1.453
N2-C3,1.453
N2-C4,1.440
C4-N5,1.462
N5=C6,1.272
C6-C7,1.484
C7:C8,1.394
C8:C9,1.388
C9:N10,1.336
N10:C11,1.335
C11:C12,1.390
C12:C7,1.394

angle,value (degrees)
C1-N2-C3,111.1
C1-N2-C4,111.6
C3-N2-C4,112.4
N2-C4-N5,112.2
C4-N5-C6,121.7
N5-C6-C7,129.8
C6-C7-C8,118.2
C6-C7-C12,124.5
C8-C7-C12,117.3
C7-C8-C9,119.4
C8-C9-N10,123.6
C9-N10-C11,116.8
N10-C11-C12,124.0
C11-C12-C7,118.9

COCC(OC)(OC)c1ccco1

bond,length (Å)
C1-O2,1.409
O2-C3,1.402
C3-C4,1.525
C4-O5,1.408
O5-C6,1.420
C4-O7,1.398
O7-C8,1.418
C4-C9,1.498
C9:C10,1.354
C10:C11,1.433
C11:C12,1.354
C12:O13,1.361
O13:C9,1.361

angle,value (degrees)
C1-O2-C3,111.1
O2-C3-C4,109.1
C3-C4-O5,103.0
C3-C4-O7,113.9
C3-C4-C9,111.5
O5-C4-O7,112.1
O5-C4-C9,112.2
O7-C4-C9,104.4
C4-O5-C6,114.4
C4-O7-C8,114.8
C4-C9-C10,133.3
C4-C9-O13,116.0
C10-C9-O13,110.7
C9-C10-C11,106.0

CC(=O)Cc1ccc(C)cc1

bond,length (Å)
C1-C2,1.506
C2=O3,1.211
C2-C4,1.519
C4-C5,1.509
C5:C6,1.395
C6:C7,1.388
C7:C8,1.396
C8-C9,1.502
C8:C10,1.393
C10:C11,1.392
C11:C5,1.391

angle,value (degrees)
C1-C2-O3,122.3
C1-C2-C4,116.5
O3-C2-C4,121.2
C2-C4-C5,110.1
C4-C5-C6,120.0
C4-C5-C11,121.6
C6-C5-C11,118.4
C5-C6-C7,120.6
C6-C7-C8,121.1
C7-C8-C9,120.9
C7-C8-C10,118.0
C9-C8-C10,121.1
C8-C10-C11,121.0
C10-C11-C5,120.8

C[P@](CCl)c1ccc(/C(COC=O)=C(/B(O)O)C2CCCC2)nc1

bond,length (Å)
C1-P2,1.829
P2-C3,1.844
C3-Cl4,1.791
P2-C5,1.821
C5:C6,1.394
C6:C7,1.387
C7:C8,1.395
C8-C9,1.487
C9-C10,1.499
C10-O11,1.449
O11-C12,1.337
C12=O13,1.199
C9=C14,1.349
C14-B15,1.585
B15-O16,1.361
B15-O17,1.362
C14-C18,1.507
C18-C19,1.534
C19-C20,1.531
C20-C21,1.548
C21-C22,1.541
C8:N23,1.341
N23:C24,1.332
C24:C5,1.397
C22-C18,1.536

angle,value (degrees)
C1-P2-C3,100.4
C1-P2-C5,102.6
C3-P2-C5,99.9
P2-C3-Cl4,116.5
P2-C5-C6,125.7
P2-C5-C24,117.4
C6-C5-C24,116.9
C5-C6-C7,119.2
C6-C7-C8,119.3
C7-C8-C9,121.9
C7-C8-N23,122.1
C9-C8-N23,116.0
C8-C9-C10,113.5
C8-C9-C14,124.8